# Electron affinities of radicals, calculated (isolated molecules, 298.15 K, ±0.6 kcal/mol)

radical	anion	electron affinity (kcal/mol)
COC(=O)[C](N)C(=O)OCNC(C)=O	COC(=O)[C-](N)C(=O)OCNC(C)=O	46.4
COC(=O)C([NH])C(=O)OCNC(C)=O	COC(=O)C([NH-])C(=O)OCNC(C)=O	41.9
COC(=O)C(N)C(=O)OC[N]C(C)=O	COC(=O)C(N)C(=O)OC[N-]C(C)=O	76.0
[CH2]C(=O)NCOC(=O)C(N)C(=O)OC	[CH2-]C(=O)NCOC(=O)C(N)C(=O)OC	48.8
COC(=O)[C](N)C(=O)OCS	COC(=O)[C-](N)C(=O)OCS	44.5
COC(=O)C([NH])C(=O)OCS	COC(=O)C([NH-])C(=O)OCS	39.4
COC(=O)C(N)C(=O)OC[S]	COC(=O)C(N)C(=O)OC[S-]	60.6